Bonds broken and formed, calculated (isolated molecules, 298.15 K, bond dissociation enthalpies in kJ/mol, ±1.8 kJ/mol)

ClC1CC1Cl + ClCl → Cl + ClC1C(Cl)C1Cl; broken H-C in ClC1CC1Cl 455.7, Cl-Cl in ClCl 242.0; formed H-Cl in Cl 431.1, C-Cl in ClC1C(Cl)C1Cl 369.7; ΔH 697.7 - 800.8 = -103.1 kJ/mol

ClCC1CC1 + Br → ClCC1CC1Br + [H][H]; broken C-H in ClCC1CC1 456.0, Br-H in Br 364.7; formed C-Br in ClCC1CC1Br 322.3, H-H in [H][H] 435.4; ΔH 820.7 - 757.7 = 63.0 kJ/mol

FC(F)C1CC1CCl + Br → FC(F)C1(Br)CC1CCl + [H][H]; broken C-H in FC(F)C1CC1CCl 459.6, Br-H in Br 364.7; formed C-Br in FC(F)C1(Br)CC1CCl 320.8, H-H in [H][H] 435.4; ΔH 824.3 - 756.2 = 68.1 kJ/mol